Electron affinities of radicals (calculated, gas phase, 298.15 K, ±0.02 eV)

radical                      anion                         electron affinity (eV)
CC([O])[Si](C)(C)C           CC([O-])[Si](C)(C)C           1.583
[CH2]C(=O)NC1C=CC2=CC=CC21   [CH2-]C(=O)NC1C=CC2=CC=CC21   1.797
[CH2]S(=O)c1ccnc(CC)n1       [CH2-]S(=O)c1ccnc(CC)n1       2.104
[CH2]C(=O)Oc1ccc(SC)s1       [CH2-]C(=O)Oc1ccc(SC)s1       2.444
CS(=O)(=O)c1nc(C[O])cs1      CS(=O)(=O)c1nc(C[O-])cs1      2.634
[CH2]S(=O)(=O)c1nc(CO)cs1    [CH2-]S(=O)(=O)c1nc(CO)cs1    2.838
CC(=O)[N]C1C=CC2=CC=CC21     CC(=O)[N-]C1C=CC2=CC=CC21     2.976
[CH2]S(=O)(=O)c1cnc(C#N)cn1  [CH2-]S(=O)(=O)c1cnc(C#N)cn1  3.107